Vibrations, calculated (gas phase, harmonic)

**F[C@@H]1C[C@@H]1/C=C\C1CC1, C8H11F**

Harmonic vibrations (cm^-1): 32, 53, 127, 165, 222, 308, 313, 428, 479, 590, 634, 758, 770, 776, 823, 829, 853, 898, 919, 969, 985, 1005, 1034, 1052, 1066, 1076, 1111, 1126, 1129, 1174, 1205, 1212, 1224, 1244, 1294, 1333, 1371, 1402, 1474, 1474, 1493, 1514, 1714, 3140, 3144, 3148, 3149, 3177, 3181, 3191, 3198, 3231, 3245, 3246
Zero-point energy: 446.9 kJ/mol
Entropy at 298.15 K (vibrations below 60 cm^-1 counted as 60): 393.5 J/(mol K)
Rotational constants (GHz): 4.615, 0.669, 0.642

**F[C@@H]1C[C@H]1/C=C/C1CC1, C8H11F**

Harmonic vibrations (cm^-1): 39, 82, 114, 132, 225, 280, 336, 408, 464, 486, 593, 779, 785, 820, 826, 851, 892, 917, 936, 982, 988, 1029, 1050, 1061, 1081, 1091, 1098, 1109, 1133, 1148, 1189, 1204, 1232, 1235, 1317, 1333, 1344, 1412, 1427, 1472, 1498, 1516, 1718, 3140, 3146, 3149, 3152, 3156, 3157, 3161, 3195, 3234, 3247, 3251
Zero-point energy: 446.3 kJ/mol
Entropy at 298.15 K (vibrations below 60 cm^-1 counted as 60): 394.5 J/(mol K)
Rotational constants (GHz): 5.745, 0.615, 0.590

**F[C@@H]1C[C@H]1/C=C\C1CC1, C8H11F**

Harmonic vibrations (cm^-1): 38, 71, 104, 158, 243, 302, 337, 408, 430, 538, 654, 730, 771, 816, 821, 837, 865, 923, 938, 985, 990, 1011, 1040, 1056, 1080, 1085, 1109, 1127, 1130, 1165, 1186, 1207, 1224, 1235, 1276, 1309, 1381, 1412, 1462, 1473, 1497, 1515, 1703, 3132, 3142, 3143, 3149, 3149, 3157, 3188, 3202, 3230, 3243, 3248
Zero-point energy: 446.4 kJ/mol
Entropy at 298.15 K (vibrations below 60 cm^-1 counted as 60): 393.7 J/(mol K)
Rotational constants (GHz): 3.715, 0.765, 0.727

**CN(C)[C@@H]1CC[C@H]2S[C@@H]12, C7H13NS**

Harmonic vibrations (cm^-1): 89, 138, 183, 239, 253, 271, 292, 322, 385, 438, 475, 603, 663, 737, 755, 786, 865, 916, 940, 948, 999, 1022, 1038, 1068, 1080, 1102, 1122, 1137, 1182, 1189, 1216, 1242, 1282, 1297, 1315, 1328, 1350, 1371, 1402, 1443, 1472, 1483, 1492, 1499, 1510, 1513, 1524, 2951, 2955, 3049, 3071, 3072, 3083, 3085, 3106, 3121, 3132, 3135, 3176, 3185
Zero-point energy: 509.0 kJ/mol
Entropy at 298.15 K (vibrations below 60 cm^-1 counted as 60): 386.7 J/(mol K)
Rotational constants (GHz): 2.456, 1.062, 0.907

**O=C[C@@H](CS)CCl, C4H7ClOS**

Harmonic vibrations (cm^-1): 54, 72, 141, 180, 207, 257, 286, 390, 508, 611, 710, 738, 792, 849, 888, 942, 1041, 1072, 1130, 1182, 1233, 1266, 1316, 1335, 1362, 1421, 1470, 1491, 1784, 2701, 2916, 3003, 3094, 3095, 3149, 3160
Zero-point energy: 274.2 kJ/mol
Entropy at 298.15 K (vibrations below 60 cm^-1 counted as 60): 387.6 J/(mol K)
Rotational constants (GHz): 1.844, 1.376, 0.911

**C#Cc1cc(NC(C)=O)cc2cnc(/N=N/c3csnc3O)cc12, C16H11N5O2S**

Harmonic vibrations (cm^-1): 13, 15, 27, 36, 46, 64, 93, 104, 121, 128, 164, 165, 194, 231, 256, 266, 314, 326, 341, 356, 375, 430, 431, 453, 465, 490, 508, 520, 532, 559, 573, 593, 599, 606, 613, 632, 638, 667, 716, 720, 725, 752, 790, 795, 799, 814, 818, 862, 868, 885, 905, 928, 948, 953, 954, 988, 1000, 1032, 1056, 1058, 1162, 1184, 1193, 1226, 1254, 1264, 1285, 1322, 1336, 1342, 1383, 1405, 1420, 1437, 1441, 1474, 1478, 1488, 1498, 1502, 1521, 1564, 1620, 1625, 1629, 1659, 1771, 2165, 3055, 3130, 3152, 3164, 3168, 3222, 3250, 3255, 3443, 3459, 3634
Zero-point energy: 651.3 kJ/mol
Entropy at 298.15 K (vibrations below 60 cm^-1 counted as 60): 631.6 J/(mol K)
Rotational constants (GHz): 0.716, 0.077, 0.069